# Computed enthalpies of isomers of C4H3FS (gas phase, 298.15 K, from a machine-learned potential, ±0.013 eV)

isomer: enthalpy above the lowest of these (eV)
2-fluorothiophene (Fc1cccs1): 0.163
Fc1ccsc1: 0.000